## Computed reaction thermochemistry (isolated molecules, 298.15 K, ±0.8 kcal/mol)

reaction,type,ΔH (kcal/mol),Gibbs energy of reaction (kcal/mol)
CC(C)c1nc2ccc(S(C)(=O)=O)cc2[nH]1 + methane (C) -> ethane (CC) + CCc1nc2ccc(S(C)(=O)=O)cc2[nH]1,exchange of groups with methane,4.1,2.9
CC(C)c1nc2ccc([N+](=O)[O-])cc2[nH]1 + chlorine (ClCl) -> CC(C)c1nc2cc(Cl)c([N+](=O)[O-])cc2[nH]1 + hydrogen chloride (Cl),chlorination of the aromatic ring,-21.2,-20.8
CC(C)c1nc2ccccc2[nH]1 + nitric acid (O[N+](=O)[O-]) -> CC(C)c1nc2cc([N+](=O)[O-])ccc2[nH]1 + water (O),nitration of the aromatic ring with nitric acid,-31.7,-30.3
CCc1ccc2nc(C#N)[nH]c2c1 + water (O) -> CCc1ccc2nc(C(N)=O)[nH]c2c1,addition of water to the C≡N bond,-27.8,-16.5
CCc1ccc2nc(C(=O)O)[nH]c2c1 + chlorine (ClCl) -> O=C(O)c1nc2ccc(CCCl)cc2[nH]1 + hydrogen chloride (Cl),chlorination of a saturated carbon,-28.4,-27.8
CCc1ccc2nc(C(=O)OC)[nH]c2c1 + chlorine (ClCl) -> COC(=O)c1nc2ccc(C(C)Cl)cc2[nH]1 + hydrogen chloride (Cl),chlorination of a saturated carbon,-30.1,-29.1
CCc1ccc2nc(CC)[nH]c2c1 + chlorine (ClCl) -> CCc1cc(Cl)c2nc(CC)[nH]c2c1 + hydrogen chloride (Cl),chlorination of the aromatic ring,-28.7,-28.2
CCc1ccc2nc(CO)[nH]c2c1 + nitric acid (O[N+](=O)[O-]) -> CCc1cc([N+](=O)[O-])c2nc(CO)[nH]c2c1 + water (O),nitration of the aromatic ring with nitric acid,-26.8,-25.7
CCc1ccc2nc(Cc3ccccc3)[nH]c2c1 + chlorine (ClCl) -> CC(Cl)c1ccc2nc(Cc3ccccc3)[nH]c2c1 + hydrogen chloride (Cl),chlorination of a saturated carbon,-30.5,-29.5
CCc1ccc2nc(Cl)[nH]c2c1 + chlorine (ClCl) -> ClCCc1ccc2nc(Cl)[nH]c2c1 + hydrogen chloride (Cl),chlorination of a saturated carbon,-28.8,-28.3
CCc1ccc2nc(F)[nH]c2c1 + chlorine (ClCl) -> Fc1nc2ccc(CCCl)cc2[nH]1 + hydrogen chloride (Cl),chlorination of a saturated carbon,-28.9,-28.4
CCc1ccc2nc(N)[nH]c2c1 + chlorine (ClCl) -> CC(Cl)c1ccc2nc(N)[nH]c2c1 + hydrogen chloride (Cl),chlorination of a saturated carbon,-30.8,-30.0